**Calculated geometry (isolated molecules, Å, at the energy minimum)**

COC(=O)CC(=O)[C@@H](O)c1cccs1, C9H10O4S:

24
COC(=O)CC(=O)[C@@H](O)c1cccs1 C9H10O4S
H -0.47 1.76 -2.78
C -0.76 -1.87 0.65
H -1.16 0.51 -3.84
C 1.56 2.02 1.20
H 1.89 2.96 0.79
O -1.04 -2.98 1.03
C -1.08 -0.66 1.55
H -0.09 -2.58 -1.23
O -1.46 -1.12 2.81
O -1.73 -0.08 -1.39
C 2.32 1.25 2.04
S 1.48 -0.15 2.55
C 0.28 1.45 0.97
O 0.24 -0.17 -2.46
C -0.25 0.85 -3.34
H 1.00 -1.42 -0.46
H -1.60 -2.08 2.72
H -0.49 1.88 0.34
C -0.63 -0.54 -1.51
H 3.31 1.46 2.41
H 0.54 1.02 -4.06
C -0.05 -1.65 -0.67
C 0.10 0.26 1.63
H -1.89 -0.12 1.05

Rotational constants (GHz): 0.795, 0.526, 0.374

CP(C)[C@@H]1C(=O)N[C@H]1c1ccc(C#N)cc1, C12H13N2OP:

29
CP(C)[C@@H]1C(=O)N[C@H]1c1ccc(C#N)cc1 C12H13N2OP
N -1.10 -1.24 1.06
H 1.11 -0.85 -0.63
H -2.59 -1.95 -3.25
C 0.83 0.72 2.05
H -0.67 2.56 -0.37
C 0.01 1.02 0.96
H 2.23 1.49 3.49
C 0.73 3.32 1.06
C 0.42 -2.52 -2.98
C 1.54 3.02 2.15
C -0.78 -0.05 0.27
O -0.39 -3.33 0.25
C 1.59 1.71 2.65
C -0.03 2.32 0.47
H -2.85 -1.08 -1.75
C -2.18 -1.77 -2.25
H -1.65 0.38 -0.23
H 0.09 -2.80 -3.98
H 0.26 -3.36 -2.30
C 2.33 4.05 2.77
H 0.69 4.33 0.68
H 0.86 -0.29 2.43
H -2.16 -2.72 -1.70
C 0.03 -1.01 -0.68
H 1.48 -2.29 -3.03
H -1.79 -1.39 1.78
C -0.46 -2.13 0.24
P -0.51 -1.03 -2.44
N 2.96 4.88 3.27

Rotational constants (GHz): 1.171, 0.217, 0.202

CC(=O)C/C=C/N(C)C[Si](C)(C)C, C10H21NOSi:

34
CC(=O)C/C=C/N(C)C[Si](C)(C)C C10H21NOSi
H -3.20 1.09 3.24
C 0.72 1.13 -2.98
O -2.90 -1.73 2.22
H 0.70 2.04 -2.37
Si 0.36 -0.37 -1.93
H -0.01 -1.44 1.11
C 0.74 0.49 1.50
C 0.56 -1.93 -2.93
H 1.75 -1.34 -0.03
C 1.67 -0.38 -0.56
C -2.33 -0.69 2.47
C -2.98 0.65 2.26
H -1.48 0.62 -0.61
H 3.02 1.95 -0.38
H -3.89 0.54 1.69
N 1.51 0.73 0.38
H -0.73 0.17 3.63
C 2.69 1.55 0.58
H 3.51 0.99 1.03
H -0.12 -1.94 -3.78
H -1.69 -1.13 -0.71
C -0.89 -0.68 2.98
H -0.73 -1.60 3.53
H -2.29 1.33 1.75
H 2.44 2.39 1.23
C 0.02 -0.60 1.78
H 2.63 -0.25 -1.07
H 0.74 1.32 2.20
C -1.38 -0.24 -1.27
H 0.35 -2.82 -2.33
H -0.01 1.24 -3.78
H 1.58 -2.03 -3.33
H 1.71 1.06 -3.44
H -2.07 -0.12 -2.10

Rotational constants (GHz): 0.876, 0.413, 0.336

CC(=O)C/C=C\N(C)C[Si](C)(C)C, C10H21NOSi:

34
CC(=O)C/C=C\N(C)C[Si](C)(C)C C10H21NOSi
H -0.41 1.37 -2.73
H 1.57 -1.12 -1.27
C 0.37 -1.75 1.48
H -2.06 0.59 1.49
H 0.95 3.43 1.24
C 1.26 1.02 2.55
H -3.01 -1.07 -2.92
H 0.87 -2.64 -1.84
N -0.79 -0.97 1.11
H 1.64 0.03 2.75
H -1.68 -2.47 -0.02
C -1.03 0.26 1.65
C 0.86 -1.56 -1.97
C -0.24 1.08 2.38
H -1.66 -1.17 -4.05
H -0.07 1.39 -1.00
H 2.63 3.44 1.75
O 2.27 0.73 0.40
H 0.45 -1.77 2.56
H -2.57 -0.96 0.04
C -0.76 1.02 -1.76
C -1.56 -1.38 -0.06
H 2.24 3.23 0.02
Si -0.84 -0.84 -1.73
H 1.56 1.68 3.36
H 0.21 -2.77 1.13
H -2.07 -2.56 -3.04
C 1.93 3.00 1.04
H -1.74 1.47 -1.59
C -2.00 -1.47 -3.05
H -0.73 1.97 2.77
H 1.30 -1.38 1.05
H 1.22 -1.34 -2.98
C 1.88 1.51 1.25

Rotational constants (GHz): 1.023, 0.450, 0.401

CN(C)[C@@H](C[C@@H](OC(F)(F)F)c1ccnnc1)c1ccccc1, C16H18F3N3O:

41
CN(C)[C@@H](C[C@@H](OC(F)(F)F)c1ccnnc1)c1ccccc1 C16H18F3N3O
H -2.85 0.30 1.05
C -0.17 -0.31 0.40
C 0.02 -1.66 2.52
H -1.21 1.26 4.70
N 2.71 -2.15 -3.24
C -2.48 0.44 0.02
H -0.34 -1.13 -2.74
C 1.39 0.03 -2.16
H -0.03 1.87 0.36
H 3.36 0.83 -1.80
H -1.12 -2.55 -0.55
N -1.43 -0.50 -0.33
C -0.87 0.44 4.09
H -0.66 -0.91 5.75
C 2.77 0.01 -2.19
H -3.32 0.29 -0.66
F 0.13 2.95 -3.60
C 0.56 3.33 -2.39
H 1.51 1.03 0.41
F 1.30 4.41 -2.54
N 1.38 -2.13 -3.24
H 0.38 -2.48 1.90
H -2.76 -1.99 -0.89
H -0.39 1.18 -1.97
C -0.56 -0.78 4.68
C -0.73 0.61 2.72
H 0.14 -2.78 4.34
H -2.14 1.46 -0.09
C 0.50 1.00 -0.02
H -0.97 1.57 2.29
H -2.22 -2.14 0.79
C -0.29 -0.44 1.91
H 0.48 -1.13 0.07
F -0.53 3.65 -1.68
C -0.11 -1.83 3.89
H 4.45 -1.20 -2.80
O 1.30 2.39 -1.79
C 3.38 -1.11 -2.74
C -1.91 -1.87 -0.23
C 0.75 -1.08 -2.72
C 0.61 1.14 -1.53

Rotational constants (GHz): 0.326, 0.178, 0.140

CN(C)[C@@H](C[C@H](OC(F)(F)F)c1ccnnc1)c1ccccc1, C16H18F3N3O:

41
CN(C)[C@@H](C[C@H](OC(F)(F)F)c1ccnnc1)c1ccccc1 C16H18F3N3O
C -3.59 -2.55 1.01
H 0.18 3.93 0.64
C 1.93 1.55 2.53
C -1.71 -1.26 0.19
C 0.87 3.82 -0.19
C 1.14 1.35 0.32
H -4.14 -1.53 -2.17
N 1.09 4.92 -0.90
H 0.55 -1.26 -2.05
C 2.55 3.75 -2.22
C -2.38 -1.10 -1.02
H 2.89 1.66 -1.79
F 2.33 0.28 2.65
H 1.58 -2.61 -1.59
O 0.89 1.68 1.71
H -0.18 -2.77 -1.48
H 0.10 -3.38 0.94
H -1.84 -2.10 2.16
H -0.21 -0.57 1.51
N 0.78 -1.58 0.01
C -0.13 0.69 -0.19
C -0.32 -0.69 0.43
H 1.84 -3.25 0.65
C -3.64 -1.67 -1.22
C -4.25 -2.39 -0.20
F 1.58 1.98 3.73
C -2.34 -1.98 1.21
H -5.22 -2.83 -0.36
C 0.67 -2.08 -1.35
H -1.93 -0.54 -1.82
H 1.10 -2.31 1.95
H 1.95 0.63 0.27
C 1.48 2.59 -0.46
H 3.23 3.80 -3.06
H -0.98 1.33 0.04
H -0.06 0.63 -1.28
F 3.00 2.25 2.12
C 2.36 2.56 -1.52
H -4.06 -3.11 1.81
C 0.95 -2.69 0.94
N 1.94 4.89 -1.93

Rotational constants (GHz): 0.362, 0.160, 0.135